Bond dissociation enthalpies (calculated, isolated molecules, 298.15 K, some bonds left out, ±2 kJ/mol)

CC(=O)C1CCCC(C=O)N1

| bond | radicals formed | bond dissociation enthalpy (kJ/mol) |
| --- | --- | --- |
| C-C | CC(=O)C1CCC[CH]N1 + formyl radical ([CH]=O) | 315.3 |
| C-C | acetyl radical (C[C]=O) + O=CC1CCC[CH]N1 | 320.6 |
| C-C | methyl radical ([CH3]) + O=[C]C1CCCC(C=O)N1 | 355.5 |
| C-H | CC(=O)C1CCCC([C]=O)N1 + hydrogen atom ([H]) | 367.6 |
| N-H | CC(=O)C1CCCC(C=O)[N]1 + hydrogen atom ([H]) | 397.1 |
| C-H | [CH2]C(=O)C1CCCC(C=O)N1 + hydrogen atom ([H]) | 401.4 |
| C-H | CC(=O)C1C[CH]CC(C=O)N1 + hydrogen atom ([H]) | 416.3 |
| C-H | CC(=O)C1CC[CH]C(C=O)N1 + hydrogen atom ([H]) | 418.9 |
| C-H | CC(=O)C1[CH]CCC(C=O)N1 + hydrogen atom ([H]) | 420.8 |

CC(=O)C1COC(C)C1

| bond | radicals formed | bond dissociation enthalpy (kJ/mol) |
| --- | --- | --- |
| C-C | acetyl radical (C[C]=O) + CC1C[CH]CO1 | 339.5 |
| C-C | methyl radical ([CH3]) + CC1CC([C]=O)CO1 | 354.4 |
| C-C | CC(=O)C1C[CH]OC1 + methyl radical ([CH3]) | 363.9 |
| C-H | CC(=O)[C]1COC(C)C1 + hydrogen atom ([H]) | 369.3 |
| C-H | CC(=O)C1[CH]OC(C)C1 + hydrogen atom ([H]) | 386.6 |
| C-H | C[C]1CC(C(C)=O)CO1 + hydrogen atom ([H]) | 390.9 |
| C-H | [CH2]C(=O)C1COC(C)C1 + hydrogen atom ([H]) | 402.2 |
| C-H | CC(=O)C1[CH]C(C)OC1 + hydrogen atom ([H]) | 411.9 |
| C-H | [CH2]C1CC(C(C)=O)CO1 + hydrogen atom ([H]) | 430.3 |

CC(C)(CCN)c1ccccc1

| bond | radicals formed | bond dissociation enthalpy (kJ/mol) |
| --- | --- | --- |
| C-C | methyl radical ([CH3]) + C[C](CCN)c1ccccc1 | 312.9 |
| C-C | C[C](C)c1ccccc1 + [CH2]CN | 314.1 |
| C-C | [CH2]C(C)(C)c1ccccc1 + [CH2]N | 343.1 |
| C-N | [CH2]CC(C)(C)c1ccccc1 + amino radical ([NH2]) | 354.4 |
| C-H | CC(C)(C[CH]N)c1ccccc1 + hydrogen atom ([H]) | 378.2 |
| C-C | C[C](C)CCN + phenyl radical ([c]1ccccc1) | 410.2 |
| C-H | CC(C)([CH]CN)c1ccccc1 + hydrogen atom ([H]) | 413.6 |
| N-H | CC(C)(CC[NH])c1ccccc1 + hydrogen atom ([H]) | 415.5 |
| C-H | [CH2]C(C)(CCN)c1ccccc1 + hydrogen atom ([H]) | 427.3 |
| C-H | CC(C)(CCN)c1[c]cccc1 + hydrogen atom ([H]) | 465.1 |
| C-H | CC(C)(CCN)c1c[c]ccc1 + hydrogen atom ([H]) | 469.7 |
| C-H | CC(C)(CCN)c1cc[c]cc1 + hydrogen atom ([H]) | 472.5 |